Binding of pairs of molecules (calculated, gas phase, best geometry found, against the relaxed molecules far apart, ±0.004 eV)

pair: energy gained on contact (eV)
- CP (methylphosphine) with ClCl (chlorine): 0.168
- C1CS1 with CC#N (acetonitrile): 0.218
- F[C@@H](Cl)C1CC1 with c1cc[nH]c1 (pyrrole): 0.221
- C=CP(C)C with ClC(Cl)Cl (chloroform): 0.222
- CC(=O)Cl (acetyl chloride) with COC (dimethyl ether): 0.229
- C=C/C=C/OC with Oc1ccccc1 (phenol): 0.282
- N[C@@](O)(F)CCl with c1cc[nH]c1 (pyrrole): 0.287
- [SH-] (hydrosulfide) with C1CCCC1 (cyclopentane): 0.310